# Calculated isomers (gas phase, 298.15 K)

## C7H7ClO2 (±0.8 kJ/mol)

{"isomer": "C=C/C=C(\\Cl)C(=O)[C@H]1CO1", "relative_enthalpy_kj_per_mol": 0.0}
{"isomer": "C=C/C=C(/Cl)C(=O)[C@H]1CO1", "relative_enthalpy_kj_per_mol": 9.1}

## C6H7N3OS (±2 kJ/mol)

{"isomer": "CC(=O)Nc1ccnc(S)n1", "relative_enthalpy_kj_per_mol": 0.0}
{"isomer": "CSc1nccc(C(N)=O)n1", "relative_enthalpy_kj_per_mol": 7.5}
{"isomer": "CC(=O)Nc1ncc(S)cn1", "relative_enthalpy_kj_per_mol": 25.2}
{"isomer": "CSc1cnc(C(N)=O)cn1", "relative_enthalpy_kj_per_mol": 29.1}
{"isomer": "CC(=O)Nc1cnc(S)cn1", "relative_enthalpy_kj_per_mol": 37.8}
{"isomer": "CSc1cnc(C(N)=O)nc1", "relative_enthalpy_kj_per_mol": 45.4}
{"isomer": "CC(=O)Nc1ccc(S)nn1", "relative_enthalpy_kj_per_mol": 107.2}
{"isomer": "C=Cc1nnc(SC)nc1O", "relative_enthalpy_kj_per_mol": 195.0}
{"isomer": "ONC(=S)Nc1ccncc1", "relative_enthalpy_kj_per_mol": 218.0}
{"isomer": "CSc1cc(/C=N/O)ncn1", "relative_enthalpy_kj_per_mol": 225.8}

## C7H6FN3OS (±2 kJ/mol)

{"isomer": "CC(=O)c1nnc2c(n1)[C@H](F)CS2", "relative_enthalpy_kj_per_mol": 0.0}
{"isomer": "CC(=O)NC#CCc1nnc(F)s1", "relative_enthalpy_kj_per_mol": 99.6}

## C10H18N2 (±0.9 kJ/mol)

{"isomer": "C1CC[C@H]2[C@H](C1)C[C@@H]1NNC[C@H]21", "relative_enthalpy_kj_per_mol": 0.0}
{"isomer": "C1CC[C@H]2[C@H](C1)C[C@H]1NNC[C@@H]21", "relative_enthalpy_kj_per_mol": 5.8}
{"isomer": "C1CC[C@H]2[C@H](C1)C[C@H]1NNC[C@H]21", "relative_enthalpy_kj_per_mol": 86.5}
{"isomer": "C1CC[C@H]2[C@H](C1)C[C@@H]1NNC[C@@H]21", "relative_enthalpy_kj_per_mol": 91.1}